**Tautomeric equilibria, computed (isolated molecules, 298.15 K, ±1.7 kJ/mol)**

tautomer A	tautomer B	ΔH (A to B) (kJ/mol)	ΔG (A to B) (kJ/mol)
C=C(O)OC=CC(=O)O	CC(=O)OC=CC(=O)O	-106.4	-108.3
O=NCc1ncncn1	ON=Cc1ncncn1	-62.3	-57.8
ON=C=C1N=CNC=N1	ON=Cc1ncncn1	-154.0	-146.4
O=NC=C1N=CNC=N1	ON=Cc1ncncn1	-110.3	-106.3
O=NC=C1N=CN=CN1	ON=Cc1ncncn1	-75.9	-74.6
C=C(O)OCC(=N)OC	COC(=N)COC(C)=O	-109.2	-113.1